**Bonds broken and formed (computed, isolated molecules, 298.15 K, bond dissociation enthalpies in kJ/mol, machine-learned potential, ±2 kJ/mol)**

COc1cccc(C(=O)CO)c1 + [H][H] → COc1ccccc1 + O=CCO; broken C-C in COc1cccc(C(=O)CO)c1 424, H-H in [H][H] 435; formed C-H in COc1ccccc1 470, C-H in O=CCO 383; ΔH 859 - 853 = 6 kJ/mol